**Electron affinities of radicals (computed, gas phase, 298.15 K, ±0.5 kcal/mol)**

radical	anion	electron affinity (kcal/mol)
[CH2]S(=O)(=O)c1nccs1	[CH2-]S(=O)(=O)c1nccs1	59.9
CSC(=O)[CH]Cc1ccccc1	CSC(=O)[CH-]Cc1ccccc1	49.1